# Conformers (computed, isolated molecules, atoms numbered as in the SMILES, hydrogens last, from a machine-learned potential, ±0.004 eV)

## N[C@H](O)[C@@H]1C[C@H](NS(=O)(=O)c2c[nH]nn2)C1

conformer: shape | energy above the lowest (eV)
1: H17-N1-C2-O3 -165°; N1-C2-O3-H20 43°; N1-C2-C4-C5 -68°; C5-C6-N7-S8 85°; C6-N7-S8-O9 50° | 0.000
2: H17-N1-C2-O3 80°; N1-C2-O3-H20 39°; N1-C2-C4-C5 170°; C5-C6-N7-S8 156°; C6-N7-S8-O9 -177° | 0.006
3: H17-N1-C2-O3 68°; N1-C2-O3-H20 -67°; N1-C2-C4-C5 -68°; C5-C6-N7-S8 84°; C6-N7-S8-O9 49° | 0.011
4: H17-N1-C2-O3 -58°; N1-C2-O3-H20 -51°; N1-C2-C4-C5 54°; C5-C6-N7-S8 172°; C6-N7-S8-O9 -49° | 0.040
5: H17-N1-C2-O3 81°; N1-C2-O3-H20 35°; N1-C2-C4-C5 168°; C5-C6-N7-S8 -69°; C6-N7-S8-O9 175° | 0.079

## N[C@H](O)[C@@H]1C[C@@H](NS(=O)(=O)c2c[nH]nn2)C1

1: H17-N1-C2-O3 -58°; N1-C2-O3-H20 -178°; N1-C2-C4-C5 -70°; C5-C6-N7-S8 -86°; C6-N7-S8-O9 176° | 0.000
2: H17-N1-C2-O3 78°; N1-C2-O3-H20 39°; N1-C2-C4-C5 -74°; C5-C6-N7-S8 -168°; C6-N7-S8-O9 50° | 0.005
3: H17-N1-C2-O3 -162°; N1-C2-O3-H20 39°; N1-C2-C4-C5 168°; C5-C6-N7-S8 180°; C6-N7-S8-O9 174° | 0.035
4: H17-N1-C2-O3 -161°; N1-C2-O3-H20 37°; N1-C2-C4-C5 167°; C5-C6-N7-S8 164°; C6-N7-S8-O9 139° | 0.092

## N[C@H](O)CN(N)[C@@]1(N)SCNC[C@]1(Cl)Cc1conc1S(N)(=O)=O

1: H25-N1-C2-O3 -161°; N1-C2-O3-H28 38°; N1-C2-C4-N5 51°; C2-C4-N5-N6 72°; C4-N5-N6-H31 -75°; N5 on C7 equatorial; N8 on C7 axial; Cl14 on C13 axial; C15 on C13 equatorial | 0.000
2: H25-N1-C2-O3 -67°; N1-C2-O3-H28 -42°; N1-C2-C4-N5 -64°; C2-C4-N5-N6 -92°; C4-N5-N6-H31 157°; hydrogen bond N8-H···N11 2.22 Å | 0.183
3: H25-N1-C2-O3 -174°; N1-C2-O3-H28 46°; N1-C2-C4-N5 -57°; C2-C4-N5-N6 -70°; C4-N5-N6-H31 166°; N5 on C7 axial; N8 on C7 equatorial; Cl14 on C13 equatorial; C15 on C13 axial; hydrogen bond N22-H···N8 2.12 Å | 0.215
4: H25-N1-C2-O3 73°; N1-C2-O3-H28 47°; N1-C2-C4-N5 -174°; C2-C4-N5-N6 64°; C4-N5-N6-H31 -159°; N5 on C7 axial; N8 on C7 equatorial; Cl14 on C13 equatorial; C15 on C13 axial; hydrogen bond N22-H···N11 2.06 Å | 0.241
5: H25-N1-C2-O3 167°; N1-C2-O3-H28 -34°; N1-C2-C4-N5 -171°; C2-C4-N5-N6 77°; C4-N5-N6-H31 17°; N5 on C7 axial; N8 on C7 equatorial; Cl14 on C13 equatorial; C15 on C13 axial | 0.390

## N[C@H](O)N1CCCC[C@@H](S(=O)(=O)c2cnc3ccccc3n2)[C@@H]1Cl

1: H25-N1-C2-O3 -55°; N1-C2-O3-H28 -61°; N1-C2-N4-C5 -174°; C8-C9-S10-O11 -173°; C9-S10-C13-C14 -104° | 0.000
2: H25-N1-C2-O3 173°; N1-C2-O3-H28 -31°; N1-C2-N4-C5 53°; C8-C9-S10-O11 164°; C9-S10-C13-C14 -132° | 0.020
3: H25-N1-C2-O3 62°; N1-C2-O3-H28 -69°; N1-C2-N4-C5 -53°; C8-C9-S10-O11 -60°; C9-S10-C13-C14 -121° | 0.050
4: H25-N1-C2-O3 175°; N1-C2-O3-H28 -35°; N1-C2-N4-C5 63°; C8-C9-S10-O11 61°; C9-S10-C13-C14 -129° | 0.060
5: H25-N1-C2-O3 -173°; N1-C2-O3-H28 36°; N1-C2-N4-C5 58°; C8-C9-S10-O11 -156°; C9-S10-C13-C14 -106° | 0.081

## N[C@H](O)c1c[nH]nn1

1: H9-N1-C2-O3 53°; N1-C2-O3-H12 -150°; N1-C2-C4-C5 -28°; hydrogen bond O3-H···N8 2.19 Å | 0.000
2: H9-N1-C2-O3 -84°; N1-C2-O3-H12 -36°; N1-C2-C4-C5 141° | 0.049
3: H9-N1-C2-O3 -167°; N1-C2-O3-H12 41°; N1-C2-C4-C5 121° | 0.060
4: H9-N1-C2-O3 -70°; N1-C2-O3-H12 -60°; N1-C2-C4-C5 -111° | 0.184
5: H9-N1-C2-O3 -173°; N1-C2-O3-H12 174°; N1-C2-C4-C5 100° | 0.259

## N[C@H](O)c1cc(OC(=O)c2ccccc2)oc1NO

1: H20-N1-C2-O3 -62°; N1-C2-O3-H23 -71°; N1-C2-C4-C5 -141°; C5-C6-O7-C8 103°; C6-O7-C8-O9 -2°; hydrogen bond O3-H···O19 2.29 Å; hydrogen bond O19-H···N1 1.91 Å | 0.000
2: H20-N1-C2-O3 -56°; N1-C2-O3-H23 -67°; N1-C2-C4-C5 -168°; C5-C6-O7-C8 -104°; C6-O7-C8-O9 2°; hydrogen bond N18-H···N1 2.20 Å | 0.048
3: H20-N1-C2-O3 -166°; N1-C2-O3-H23 40°; N1-C2-C4-C5 -118°; C5-C6-O7-C8 7°; C6-O7-C8-O9 0°; hydrogen bond O19-H···O3 2.11 Å | 0.078
4: H20-N1-C2-O3 -77°; N1-C2-O3-H23 -52°; N1-C2-C4-C5 -77°; C5-C6-O7-C8 5°; C6-O7-C8-O9 0° | 0.089
5: H20-N1-C2-O3 75°; N1-C2-O3-H23 41°; N1-C2-C4-C5 71°; C5-C6-O7-C8 -9°; C6-O7-C8-O9 0° | 0.110